Deprotonation enthalpies of N#CCC(CF)N=O, calculated (isolated molecules, 298.15 K, ±0.5 kcal/mol)

ion formed: atom, deprotonation enthalpy (kcal/mol)
- N#C[CH-]C(CF)N=O: C, 347.9